Calculated bond dissociation enthalpies (isolated molecules, 298.15 K, ±0.4 kcal/mol)

OCc1nc(O)c[nH]1:

| bond | radicals formed | bond dissociation enthalpy (kcal/mol) |
| --- | --- | --- |
| C-O | hydroxyl radical, [OH] + [CH2]c1nc(O)c[nH]1 | 79.6 |
| O-H | [O]c1c[nH]c(CO)n1 + hydrogen atom, [H] | 81.3 |
| C-H | O[CH]c1nc(O)c[nH]1 + hydrogen atom, [H] | 83.4 |
| N-H | OCC1=NC(O)=C[N]1 + hydrogen atom, [H] | 84.9 |
| O-H | [O]Cc1nc(O)c[nH]1 + hydrogen atom, [H] | 104.8 |
| C-C | [CH2]O + Oc1c[nH][c]n1 | 106.7 |
| C-O | OCc1n[c]c[nH]1 + hydroxyl radical, [OH] | 117.1 |
| C-H | OCc1nc(O)[c][nH]1 + hydrogen atom, [H] | 118.1 |

C=CC(=C)CCl:

| bond | radicals formed | bond dissociation enthalpy (kcal/mol) |
| --- | --- | --- |
| C-Cl | [CH2]C(=C)C=C + chlorine atom, [Cl] | 72.0 |
| C-H | C=CC(=C)[CH]Cl + hydrogen atom, [H] | 86.8 |
| C-C | C=[C]C=C + [CH2]Cl | 89.3 |
| C-H | C=[C]C(=C)CCl + hydrogen atom, [H] | 102.5 |
| C-H | [CH]=CC(=C)CCl + hydrogen atom, [H] | 111.4 |
| C-C | vinyl radical, [CH]=C + C=[C]CCl | 112.4 |
| C-H | [CH]=C(C=C)CCl + hydrogen atom, [H] | 112.9 |